**Dissociation curves of ClC1C=CC=C1 and CC(C)=O, C···O (computed, isolated molecules, molecules kept rigid in the shapes that they have in contact, zero with the same shapes far apart, from a machine-learned potential, ±0.004 eV)**

| distance (Å) | interaction energy (eV) |
| --- | --- |
| 2.95 | -0.061 |
| 3.15 | -0.145 |
| 3.35 | -0.164 |
| 3.55 | -0.154 |
| 3.75 | -0.134 |
| 4.05 | -0.101 |
| 4.35 | -0.074 |
| 4.85 | -0.044 |
| 5.35 | -0.026 |
| 6.35 | -0.010 |
| 7.35 | -0.004 |
| 9.35 | -0.001 |